# Reaction energies, calculated (gas phase, 298.15 K, from a machine-learned potential, ±3 kJ/mol)

reaction	type	reaction enthalpy (kJ/mol)
CC(=O)C(=O)CC#N + chlorine, ClCl ⇌ N#CCC(=O)C(=O)CCl + hydrogen chloride, Cl	chlorination of a saturated carbon	-93.6
CC(=O)C(=O)CC#N + methane, C ⇌ CC(=O)CC#N + acetaldehyde, CC=O	exchange of groups with methane	13.3
CC(=O)C(=O)CC#N + hydrogen cyanide, C#N ⇌ CC(=O)C(O)(C#N)CC#N	addition of hydrogen cyanide to the carbonyl group	-56.0
CC(=O)C(=O)CC#N + hydroxylamine, NO ⇌ CC(=O)C(CC#N)=NO + water, O	oxime formation	-64.8
CC(=O)C(=O)CC#N + methylamine, CN ⇌ CN=C(CC#N)C(C)=O + water, O	imine formation with methylamine	-25.9
CC(=O)C(=O)CC#N + methylamine, CN ⇌ CN=C(C)C(=O)CC#N + water, O	imine formation with methylamine	-24.6
CC(=O)C(=O)CC#N + hydrogen cyanide, C#N ⇌ CC(O)(C#N)C(=O)CC#N	addition of hydrogen cyanide to the carbonyl group	-44.6
CC(=O)C(=O)CC#N + water, O ⇌ CC(O)(O)C(=O)CC#N	hydration of the carbonyl group	-31.2